# Heats of reaction, computed (gas phase, 298.15 K, machine-learned potential, ±0.6 kcal/mol)

reaction: type | heat of reaction (kcal/mol) | Gibbs energy of reaction (kcal/mol)
COC(=O)c1nc(O)c[nH]1 + methane, C = methyl formate, COC=O + Cc1nc(O)c[nH]1: exchange of groups with methane | 8.1 | 5.2
COC(=O)c1nc(O)c[nH]1 + water, O = methanol, CO + O=C(O)c1nc(O)c[nH]1: hydrolysis of the C(=O)-O bond | 3.9 | 2.9